## Calculated bonds broken and formed (isolated molecules, 298.15 K, bond dissociation enthalpies in kcal/mol, ±0.5 kcal/mol)

NC(=O)CNCS + methane, C → CNCC(N)=O + methanethiol, CS; broken N-C in NC(=O)CNCS 77.5, C-H in methane, C 104.7; formed N-C in CNCC(N)=O 81.4, C-H in methanethiol, CS 94.8; ΔH 182.2 - 176.2 = 6.0 kcal/mol